**Deprotonation enthalpies, computed (isolated molecules, 298.15 K, machine-learned potential, ±0.6 kcal/mol)**

N#CCSSCC(F)(F)F

{"ion_formed": "N#C[CH-]SSCC(F)(F)F", "atom": "C", "deprotonation_enthalpy_kcal_per_mol": 338.2}

CS(=O)(=O)c1cc2cccc(C(=O)O)c2[nH]1

{"ion_formed": "CS(=O)(=O)c1cc2cccc(C(=O)O)c2[n-]1", "atom": "N", "deprotonation_enthalpy_kcal_per_mol": 320.9}
{"ion_formed": "CS(=O)(=O)c1cc2cccc(C(=O)[O-])c2[nH]1", "atom": "O", "deprotonation_enthalpy_kcal_per_mol": 327.7}
{"ion_formed": "[CH2-]S(=O)(=O)c1cc2cccc(C(=O)O)c2[nH]1", "atom": "C", "deprotonation_enthalpy_kcal_per_mol": 356.7}